Enthalpies of isomers (calculated, gas phase, 298.15 K, machine-learned potential, ±0.014 eV)

C5H6BF3O4:

{"isomer": "O=C(/C=C(\\O)B(O)O)CC(F)(F)F", "enthalpy_above_the_lowest_of_these_ev": 0.000}
{"isomer": "O=C(/C=C/B(O)O)COC(F)(F)F", "enthalpy_above_the_lowest_of_these_ev": 0.781}
{"isomer": "O=C[C@@H](/C=C/B(O)O)OC(F)(F)F", "enthalpy_above_the_lowest_of_these_ev": 0.958}
{"isomer": "O=C(/C=C/[C@@H](O)B(O)O)C(F)(F)F", "enthalpy_above_the_lowest_of_these_ev": 0.959}

C10H16BF2N5O4S:

{"isomer": "C=Cc1noc(O[C@@]2(NN)C[C@H](B(O)O)[C@H](SCC(F)F)N2)n1", "enthalpy_above_the_lowest_of_these_ev": 0.000}
{"isomer": "C=Cc1noc(O[C@@]2(NN)C[C@@H](B(O)O)[C@H](SCC(F)F)N2)n1", "enthalpy_above_the_lowest_of_these_ev": 0.032}
{"isomer": "C=Cc1noc(O[C@@]2(NN)C[C@@H](B(O)O)[C@@H](SCC(F)F)N2)n1", "enthalpy_above_the_lowest_of_these_ev": 0.092}
{"isomer": "C=Cc1noc(O[C@@]2(NN)C[C@H](B(O)O)[C@@H](SCC(F)F)N2)n1", "enthalpy_above_the_lowest_of_these_ev": 0.297}

C16H18F2N2OS:

{"isomer": "C=CC(F)(F)c1ccccc1C(=O)N[C@@H]1SN[C@H]2CCC[C@H]21", "enthalpy_above_the_lowest_of_these_ev": 0.000}
{"isomer": "C=CC(F)(F)c1ccccc1C(=O)N[C@@H]1SN[C@@H]2CCC[C@H]12", "enthalpy_above_the_lowest_of_these_ev": 0.013}
{"isomer": "C=CC(F)(F)c1ccccc1C(=O)N[C@@H]1SN[C@H]2CCC[C@@H]21", "enthalpy_above_the_lowest_of_these_ev": 0.219}
{"isomer": "C=CC(F)(F)c1ccccc1C(=O)N[C@@H]1SN[C@@H]2CCC[C@@H]12", "enthalpy_above_the_lowest_of_these_ev": 0.293}